Distorted molecules, computed positions (Å), relaxed positions (Å), forces (eV/Å, ±0.009) and work on the way back, half of force times distance (eV). Atoms in the order of the SMILES, hydrogens last

[SiH3]CSCc1ccccc1

atom	x (Å)	y (Å)	z (Å)	x0 (Å)	y0 (Å)	z0 (Å)	Fx (eV/Å)	Fy (eV/Å)	Fz (eV/Å)	work (eV)
Si1	-1.838	-0.503	-3.212	-1.814	-0.616	-3.237	-0.341	-1.947	3.069	0.068
C2	-0.488	-0.074	-1.884	-0.593	0.045	-1.978	-2.161	7.067	-5.743	0.804
S3	-1.327	1.611	-1.197	-1.277	1.480	-1.136	2.175	-2.680	0.431	0.243
C4	0.184	1.842	-0.085	0.102	1.893	-0.028	-3.908	4.797	-0.478	0.269
C5	0.440	0.843	0.845	0.465	0.779	0.908	3.379	-7.089	2.998	0.364
C6	-0.378	0.340	1.900	-0.389	0.424	1.953	-1.828	1.768	1.851	0.133
C7	-0.014	-0.650	2.947	-0.064	-0.620	2.806	-1.669	3.646	-4.691	0.427
C8	1.118	-1.260	2.586	1.120	-1.331	2.623	0.406	-4.171	4.407	0.230
C9	2.009	-1.062	1.628	1.973	-0.990	1.582	-2.588	5.309	-4.394	0.339
C10	1.704	-0.048	0.665	1.646	0.062	0.729	-4.332	0.960	4.068	0.309
H11	-2.100	0.300	-4.313	-2.073	0.396	-4.277	-0.174	1.491	-1.234	0.047
H12	-3.183	-0.942	-2.507	-3.083	-0.972	-2.576	1.212	0.747	-0.573	0.069
H13	-1.324	-1.744	-3.678	-1.236	-1.821	-3.865	0.288	-1.076	-0.773	0.126
H14	0.388	0.446	-2.450	0.334	0.320	-2.489	-1.128	-1.643	1.297	0.109
H15	-0.370	-0.846	-1.286	-0.362	-0.737	-1.250	0.881	-3.111	3.299	-0.107
H16	-0.242	2.782	0.428	-0.244	2.769	0.521	1.068	-1.065	-0.351	-0.010
H17	0.974	2.174	-0.702	0.962	2.187	-0.631	1.006	-0.050	-0.568	-0.027
H18	-1.387	0.871	2.107	-1.317	0.965	2.086	1.657	-0.744	-0.646	0.030
H19	-0.737	-0.898	3.698	-0.731	-0.880	3.617	0.224	-0.217	0.251	-0.011
H20	1.362	-2.110	3.201	1.373	-2.145	3.287	0.266	-0.335	0.535	0.030
H21	2.836	-1.581	1.463	2.894	-1.536	1.433	3.296	-2.418	-0.196	0.044
H22	2.368	0.271	-0.017	2.315	0.330	-0.079	2.270	0.761	-2.558	0.042

Sum of the work: 3.527 eV. Energy above the relaxed shape: 3.651 eV

C=C[C@H](S)O/C=C/OC(F)(F)F

atom	x (Å)	y (Å)	z (Å)	x0 (Å)	y0 (Å)	z0 (Å)	Fx (eV/Å)	Fy (eV/Å)	Fz (eV/Å)	work (eV)
C1	-1.748	0.722	-2.917	-1.752	0.790	-3.011	1.736	4.769	-5.530	0.419
C2	-1.996	-0.102	-1.964	-2.011	-0.023	-1.990	-3.917	-1.041	-2.588	0.022
C3	-1.235	-0.294	-0.861	-1.134	-0.181	-0.791	4.511	1.226	6.675	0.531
S4	-2.040	0.276	0.791	-2.043	0.273	0.725	-0.142	0.407	-1.680	0.055
O5	0.125	0.510	-0.895	0.041	0.574	-0.980	-8.666	1.131	-5.903	0.651
C6	1.106	0.261	-0.250	1.092	0.312	-0.172	8.212	-1.988	7.231	0.174
C7	1.209	-0.562	0.883	1.153	-0.573	0.820	-2.672	0.372	-3.157	0.172
O8	2.337	-0.915	1.569	2.393	-0.747	1.439	1.622	0.387	-5.593	0.441
C9	2.358	-0.528	2.736	2.392	-0.532	2.770	2.108	1.329	6.457	0.143
F10	2.024	0.794	3.070	2.089	0.726	3.081	1.286	-2.092	-1.073	0.107
F11	3.734	-0.811	3.198	3.601	-0.800	3.223	-3.621	1.045	-0.503	0.240
F12	1.478	-1.247	3.431	1.517	-1.315	3.406	0.306	-0.111	1.297	-0.006
H13	-0.815	1.421	-3.030	-0.855	1.389	-3.040	-1.645	-1.648	0.923	0.055
H14	-2.375	0.943	-3.893	-2.444	0.865	-3.836	0.751	-1.083	2.405	0.085
H15	-2.941	-0.672	-2.081	-2.914	-0.617	-1.963	0.798	0.140	0.603	0.050
H16	-0.884	-1.270	-0.619	-0.874	-1.234	-0.649	-0.096	-0.990	-0.067	-0.017
H17	-2.561	1.445	0.260	-2.568	1.390	0.209	0.419	-0.968	0.337	0.017
H18	1.988	0.944	-0.471	1.955	0.909	-0.423	-0.945	-1.019	0.105	0.036
H19	0.378	-1.205	1.146	0.360	-1.206	1.184	-0.046	0.134	0.058	0.001

Sum of the work: 3.175 eV. Energy above the relaxed shape: 3.218 eV